## Calculated conformers of Nc1cccc(S(=O)(=O)Nc2[nH]cc3ncncc23)n1 (isolated molecules, atoms numbered as in the SMILES, hydrogens last, machine-learned potential, ±0.4 kJ/mol)

conformer: shape, energy above the lowest (kJ/mol)
1: H21-N1-C2-C3 -168°; C5-C6-S7-O8 9°; C6-S7-N10-C11 -55°; S7-N10-C11-N12 -76°, 0.00
2: H21-N1-C2-C3 -21°; C5-C6-S7-O8 128°; C6-S7-N10-C11 59°; S7-N10-C11-N12 79°, 0.12
3: H21-N1-C2-C3 23°; C5-C6-S7-O8 -111°; C6-S7-N10-C11 -58°; S7-N10-C11-N12 87°, 10.26